**Reaction energies (computed, gas phase, 298.15 K, machine-learned potential, ±0.7 kcal/mol)**

reaction	reaction enthalpy (kcal/mol)	ΔG (kcal/mol)
CC(=O)OC(C)OS(C)(=O)=O + ClCl = CC(=O)OC(C)OS(=O)(=O)CCl + Cl	-22.0	-21.2
CC(=O)OC(C)OS(C)(=O)=O + O = CC(=O)O + CC(O)OS(C)(=O)=O	-0.5	-2.2
CC(=O)OC(C)OS(C)(=O)=O + ClCl = CC(=O)OC(C)(Cl)OS(C)(=O)=O + Cl	-22.3	-21.3
CC(=O)OC(C)OS(C)(=O)=O + O = CC(=O)OC(C)O + CS(=O)(=O)O	-0.1	-2.0
CC(=O)OC(C)OS(C)(=O)=O + N = CC(=O)OC(C)N + CS(=O)(=O)O	0.1	-2.0
CC(=O)OC(C)OS(C)(=O)=O + C = CC + CC(OC=O)OS(C)(=O)=O	10.9	10.6
CSc1nnno1 + ClCl = ClCSc1nnno1 + Cl	-23.4	-22.9
CSc1nnno1 + OO = CS(=O)c1nnno1 + O	-39.8	-38.6
CC(=O)c1ccc(C)[nH]1 + O[N+](=O)[O-] = CC(=O)c1cc([N+](=O)[O-])c(C)[nH]1 + O	-30.9	-29.3
CC(=O)c1ccc(C)[nH]1 + CN = CN=C(C)c1ccc(C)[nH]1 + O	0.1	1.5
CC(=O)c1ccc(C)[nH]1 + O = Cc1ccc(C(C)(O)O)[nH]1	1.8	14.0
CC(=O)c1ccc(C)[nH]1 + C = CC=O + Cc1ccc(C)[nH]1	16.2	14.6
CC(=O)c1ccc(C)[nH]1 + ClCl = Cc1ccc(C(=O)CCl)[nH]1 + Cl	-24.2	-23.3
CC(=O)c1ccc(C)[nH]1 + ClCl = CC(=O)c1[nH]c(C)cc1Cl + Cl	-27.0	-26.0
CC(=O)c1ccc(C)[nH]1 + CO = COC(C)(O)c1ccc(C)[nH]1	-2.2	11.4
CN(C)CP(C)(C)=O + ClCl = CN(C)CP(C)(=O)CCl + Cl	-25.6	-24.9
CN(C)CP(C)(C)=O + ClCl = CN(CCl)CP(C)(C)=O + Cl	-34.4	-33.8
FC(F)COCOCC1CCC1 + ClCl = FC(F)COCOCC1(Cl)CCC1 + Cl	-32.3	-31.1
FC(F)COCOCC1CCC1 + [H][H] = CCCCCOCOCC(F)F	-32.0	-25.2
FC(F)COCOCC1CCC1 + C = CC(F)F + COCOCC1CCC1	2.1	-0.7
FC(F)COCOCC1CCC1 + [H][H] = CCC(C)COCOCC(F)F	-35.3	-27.9
FC(F)COCOCC1CCC1 + ClCl = FC(F)COCOCC1CCC1Cl + Cl	-32.2	-31.2
FC(F)COCOCC1CCC1 + C = CCOCOCC1CCC1 + FCF	7.5	5.4
COC(=O)C(CO)OP(=O)(O)O = C=C(OP(=O)(O)O)C(=O)OC + O	11.9	-0.2
COC(=O)C(CO)OP(=O)(O)O = COC(=O)C(C=O)OP(=O)(O)O + [H][H]	26.5	16.9
COC(=O)C(CO)OP(=O)(O)O + ClCl = O=C(OCCl)C(CO)OP(=O)(O)O + Cl	-23.4	-23.7
COC(=O)C(CO)OP(=O)(O)O + C = CO + COC(=O)C(C)OP(=O)(O)O	9.2	6.1
COC(=O)C(CO)OP(=O)(O)O + ClCl = COC(=O)C(Cl)(CO)OP(=O)(O)O + Cl	-25.7	-24.9
COC(=O)C(CO)OP(=O)(O)O + O = COC(=O)C(O)CO + O=P(O)(O)O	5.1	2.1
COC(=O)C(CO)OP(=O)(O)O + O = CO + O=C(O)C(CO)OP(=O)(O)O	7.4	6.0
COC(=O)C(CO)OP(=O)(O)O + C = CCO + COC(=O)COP(=O)(O)O	9.3	5.9
C=CC1CC(C#N)OC1=O + O = C=CC1CC(C(N)=O)OC1=O	-24.5	-13.1
C=CC1CC(C#N)OC1=O + O = N#CC1CC(CCO)C(=O)O1	-10.7	0.4
C=CC1CC(C#N)OC1=O + O = CC(O)C1CC(C#N)OC1=O	-15.3	-3.9
C=CC1CC(C#N)OC1=O + Cl = CC(Cl)C1CC(C#N)OC1=O	-17.7	-6.9
C=CC1CC(C#N)OC1=O + Cl = N#CC1CC(CCCl)C(=O)O1	-15.7	-4.9
C=CC1CC(C#N)OC1=O + ClCl = C=CC1C(=O)OC(C#N)C1Cl + Cl	-26.1	-25.7
C=CC1CC(C#N)OC1=O + C = C=C + CC1CC(C#N)OC1=O	3.6	2.6
C=CC1CC(C#N)OC1=O + [H][H] = CCC1CC(C#N)OC1=O	-31.7	-23.2
CC(=O)Nc1ccc([N+](=O)[O-])cn1 + 3 [H][H] = CC(=O)Nc1ccc(N)cn1 + 2 O	-109.2	-106.1
CC(=O)Nc1ccc([N+](=O)[O-])cn1 + O[N+](=O)[O-] = CC(=O)Nc1ccc([N+](=O)[O-])c([N+](=O)[O-])n1 + O	-19.5	-18.0
CC(=O)Nc1ccc([N+](=O)[O-])cn1 + ClCl = O=C(CCl)Nc1ccc([N+](=O)[O-])cn1 + Cl	-25.7	-24.5
CC(=O)Nc1ccc([N+](=O)[O-])cn1 + O = CC(=O)O + Nc1ccc([N+](=O)[O-])cn1	0.1	-1.3
CC(=O)Nc1ccc([N+](=O)[O-])cn1 + ClCl = CC(=O)Nc1ccc([N+](=O)[O-])c(Cl)n1 + Cl	-23.7	-23.2
CC(=O)Nc1ccc([N+](=O)[O-])cn1 + C = CC + O=CNc1ccc([N+](=O)[O-])cn1	9.3	9.2
CC(=O)Nc1ccc([N+](=O)[O-])cn1 + O[N+](=O)[O-] = CC(=O)Nc1cc([N+](=O)[O-])c([N+](=O)[O-])cn1 + O	-17.3	-15.9
CC(=O)Nc1ccc([N+](=O)[O-])cn1 + ClCl = CC(=O)Nc1ncc([N+](=O)[O-])cc1Cl + Cl	-23.6	-22.4